Conformers, computed (gas phase, atoms numbered as in the SMILES, hydrogens last, ±0.4 kJ/mol):

O=[N+]([O-])CNCF

conformer: shape | energy above the lowest (kJ/mol)
- 1: O1-N2-C4-N5 148°; N2-C4-N5-C6 -79°; C4-N5-C6-F7 61° | 0.0
- 2: O1-N2-C4-N5 -3°; N2-C4-N5-C6 -73°; C4-N5-C6-F7 -101° | 6.0
- 3: O1-N2-C4-N5 -162°; N2-C4-N5-C6 -93°; C4-N5-C6-F7 -68° | 7.5
- 4: O1-N2-C4-N5 37°; N2-C4-N5-C6 153°; C4-N5-C6-F7 64° | 10.0

O=[N+]([O-])CNC[N+](=O)[O-]

- 1: O1-N2-C4-N5 7°; N2-C4-N5-C6 69°; C4-N5-C6-N7 90°; N5-C6-N7-O8 -26° | 0.0
- 2: O1-N2-C4-N5 -166°; N2-C4-N5-C6 84°; C4-N5-C6-N7 -64°; N5-C6-N7-O8 -102° | 0.2
- 3: O1-N2-C4-N5 2°; N2-C4-N5-C6 67°; C4-N5-C6-N7 154°; N5-C6-N7-O8 -149° | 3.9
- 4: O1-N2-C4-N5 -34°; N2-C4-N5-C6 -177°; C4-N5-C6-N7 177°; N5-C6-N7-O8 34° | 29.5